Deprotonation enthalpies (computed, gas phase, 298.15 K, from a machine-learned potential, ±0.5 kcal/mol)

OB(O)c1cccs1

ion formed,atom,deprotonation enthalpy (kcal/mol)
[O-]B(O)c1cccs1,O,350.7

CN=C(CC(N)=O)OC

ion formed,atom,deprotonation enthalpy (kcal/mol)
CN=C([CH-]C(N)=O)OC,C,354.6
CN=C(CC([NH-])=O)OC,N,355.4

CC(C)CS(C)=O

ion formed,atom,deprotonation enthalpy (kcal/mol)
[CH2-]S(=O)CC(C)C,C,374.2
CC(C)[CH-]S(C)=O,C,376.5

NCc1ncccc1Cl

ion formed,atom,deprotonation enthalpy (kcal/mol)
[NH-]Cc1ncccc1Cl,N,387.8

O=C(CB(O)O)SCC1CCC1

ion formed,atom,deprotonation enthalpy (kcal/mol)
O=C([CH-]B(O)O)SCC1CCC1,C,341.8
O=C(CB([O-])O)SCC1CCC1,O,352.9